Reaction enthalpies from bond strengths (calculated, gas phase, 298.15 K, bond dissociation enthalpies in kcal/mol, ±0.5 kcal/mol)

CCOC(=O)C(O)C#N + hydrogen peroxide, OO -> CCOC(=O)O + N#CC(O)O; broken C-C in CCOC(=O)C(O)C#N 78.1, O-O in hydrogen peroxide, OO 50.1; formed C-O in CCOC(=O)O 111.7, C-O in N#CC(O)O 86.6; ΔH 128.2 - 198.3 = -70.1 kcal/mol

O=C(O)C1CCCC(CO)O1 + methane, C -> ethanol, CCO + O=C(O)C1CCCCO1; broken C-C in O=C(O)C1CCCC(CO)O1 86.5, C-H in methane, C 104.7; formed C-C in ethanol, CCO 87.0, C-H in O=C(O)C1CCCCO1 97.2; ΔH 191.2 - 184.2 = 7.0 kcal/mol